# Reaction energies (computed, gas phase, 298.15 K, from a machine-learned potential, ±0.6 kcal/mol)

{"reaction": "CC(C#N)C(F)F + water, O -> CC(C(N)=O)C(F)F", "type": "addition of water to the C≡N bond", "reaction_enthalpy_kcal_per_mol": -20.0, "delta_g_kcal_per_mol": -8.8}
{"reaction": "CC(C#N)C(F)F + chlorine, ClCl -> CC(Cl)(C#N)C(F)F + hydrogen chloride, Cl", "type": "chlorination of a saturated carbon", "reaction_enthalpy_kcal_per_mol": -23.7, "delta_g_kcal_per_mol": -22.8}
{"reaction": "CC1CC1S(C)(=O)=O + chlorine, ClCl -> CC1C(Cl)C1S(C)(=O)=O + hydrogen chloride, Cl", "type": "chlorination of a saturated carbon", "reaction_enthalpy_kcal_per_mol": -26.0, "delta_g_kcal_per_mol": -25.5}
{"reaction": "CC1CC1S(C)(=O)=O + hydrogen, [H][H] -> CCC(C)S(C)(=O)=O", "type": "opening of the three-membered ring with hydrogen", "reaction_enthalpy_kcal_per_mol": -34.6, "delta_g_kcal_per_mol": -26.8}
{"reaction": "NC(=O)c1ncno1 + water, O -> ammonia, N + O=C(O)c1ncno1", "type": "hydrolysis of the C(=O)-N bond", "reaction_enthalpy_kcal_per_mol": 6.4, "delta_g_kcal_per_mol": 6.8}
{"reaction": "NC(=O)c1ncno1 + methane, C -> Cc1ncno1 + formamide, NC=O", "type": "exchange of groups with methane", "reaction_enthalpy_kcal_per_mol": 1.4, "delta_g_kcal_per_mol": -1.4}
{"reaction": "C#CC1CCC(O)C1 + methane, C -> acetylene, C#C + CC1CCC(O)C1", "type": "exchange of groups with methane", "reaction_enthalpy_kcal_per_mol": 7.1, "delta_g_kcal_per_mol": 6.5}
{"reaction": "C#CC1CCC(O)C1 -> C#CC1CCC(=O)C1 + hydrogen, [H][H]", "type": "loss of hydrogen from the alcohol", "reaction_enthalpy_kcal_per_mol": 12.4, "delta_g_kcal_per_mol": 3.2}
{"reaction": "CNC(=O)NCC1CC1 + chlorine, ClCl -> O=C(NCCl)NCC1CC1 + hydrogen chloride, Cl", "type": "chlorination of a saturated carbon", "reaction_enthalpy_kcal_per_mol": -31.1, "delta_g_kcal_per_mol": -29.8}
{"reaction": "CNC(=O)NCC1CC1 + methane, C -> methylcyclopropane, CC1CC1 + CNC(=O)NC", "type": "exchange of groups with methane", "reaction_enthalpy_kcal_per_mol": 5.2, "delta_g_kcal_per_mol": 3.4}
{"reaction": "C=CC(C)CC + 1,3-butadiene, C=CC=C -> CCC(C)C1CC=CCC1", "type": "Diels-Alder reaction with 1,3-butadiene", "reaction_enthalpy_kcal_per_mol": -37.5, "delta_g_kcal_per_mol": -22.2}
{"reaction": "C=CC(C)CC + hydrogen, [H][H] -> CCC(C)CC", "type": "hydrogenation of the C=C bond", "reaction_enthalpy_kcal_per_mol": -29.0, "delta_g_kcal_per_mol": -20.4}